## Conformers, computed (gas phase, atoms numbered as in the SMILES, hydrogens last, ±0.4 kJ/mol)

### CC[C@H](CC(=O)Oc1ccccc1)[C@]12CCCC[C@@H]1CC2

| conformer | shape | ΔE (kJ/mol) |
| --- | --- | --- |
| 1 | C1-C2-C3-C4 71°; C2-C3-C4-C5 51°; C3-C4-C5-O6 -117°; C4-C5-O7-C8 -179°; C5-O7-C8-C9 -60°; C3 on C14 axial; C21 on C14 equatorial; C20 on C19 equatorial | 0.0 |
| 2 | C1-C2-C3-C4 71°; C2-C3-C4-C5 55°; C3-C4-C5-O6 59°; C4-C5-O7-C8 179°; C5-O7-C8-C9 -74°; C3 on C14 axial; C21 on C14 equatorial; C20 on C19 equatorial | 0.6 |
| 3 | C1-C2-C3-C4 -83°; C2-C3-C4-C5 154°; C3-C4-C5-O6 -46°; C4-C5-O7-C8 177°; C5-O7-C8-C9 -109°; C3 on C14 axial; C21 on C14 equatorial; C20 on C19 equatorial | 4.2 |
| 4 | C1-C2-C3-C4 -49°; C2-C3-C4-C5 -54°; C3-C4-C5-O6 27°; C4-C5-O7-C8 -178°; C5-O7-C8-C9 70°; C3 on C14 axial; C21 on C14 equatorial; C20 on C19 equatorial | 4.9 |
| 5 | C1-C2-C3-C4 -72°; C2-C3-C4-C5 -38°; C3-C4-C5-O6 -77°; C4-C5-O7-C8 -176°; C5-O7-C8-C9 113°; C3 on C14 axial; C21 on C14 equatorial; C20 on C19 equatorial | 10.8 |

### CC[C@H](CC(=O)Oc1ccccc1)[C@@]12CCCC[C@H]1CC2

| conformer | shape | ΔE (kJ/mol) |
| --- | --- | --- |
| 1 | C1-C2-C3-C4 -65°; C2-C3-C4-C5 117°; C3-C4-C5-O6 -5°; C4-C5-O7-C8 179°; C5-O7-C8-C9 121°; C3 on C14 axial; C21 on C14 equatorial; C20 on C19 equatorial | 0.0 |
| 2 | C1-C2-C3-C4 -52°; C2-C3-C4-C5 -77°; C3-C4-C5-O6 -106°; C4-C5-O7-C8 179°; C5-O7-C8-C9 48°; C3 on C14 axial; C21 on C14 equatorial; C20 on C19 equatorial | 4.1 |
| 3 | C1-C2-C3-C4 50°; C2-C3-C4-C5 138°; C3-C4-C5-O6 -39°; C4-C5-O7-C8 177°; C5-O7-C8-C9 121°; C3 on C14 axial; C21 on C14 equatorial; C20 on C19 equatorial | 10.0 |
| 4 | C1-C2-C3-C4 -158°; C2-C3-C4-C5 76°; C3-C4-C5-O6 -106°; C4-C5-O7-C8 -176°; C5-O7-C8-C9 -124°; C3 on C14 axial; C21 on C14 equatorial; C20 on C19 equatorial | 12.8 |

### CC[C@H](CC(=O)Oc1ccccc1)[C@@]12CCCC[C@@H]1CC2

| conformer | shape | ΔE (kJ/mol) |
| --- | --- | --- |
| 1 | C1-C2-C3-C4 -76°; C2-C3-C4-C5 160°; C3-C4-C5-O6 -42°; C4-C5-O7-C8 175°; C5-O7-C8-C9 -144° | 0.0 |
| 2 | C1-C2-C3-C4 -64°; C2-C3-C4-C5 78°; C3-C4-C5-O6 43°; C4-C5-O7-C8 -178°; C5-O7-C8-C9 63° | 0.9 |
| 3 | C1-C2-C3-C4 -54°; C2-C3-C4-C5 85°; C3-C4-C5-O6 34°; C4-C5-O7-C8 -179°; C5-O7-C8-C9 -84°; C3 on C14 axial; C21 on C14 axial; C20 on C19 axial | 1.2 |
| 4 | C1-C2-C3-C4 -51°; C2-C3-C4-C5 -60°; C3-C4-C5-O6 57°; C4-C5-O7-C8 180°; C5-O7-C8-C9 -126°; C3 on C14 axial; C21 on C14 axial; C20 on C19 axial | 5.5 |
| 5 | C1-C2-C3-C4 -59°; C2-C3-C4-C5 174°; C3-C4-C5-O6 112°; C4-C5-O7-C8 180°; C5-O7-C8-C9 -48°; C3 on C14 axial; C21 on C14 axial; C20 on C19 axial | 6.9 |

### NC(=O)CNC(=O)Cc1cccs1

| conformer | shape | ΔE (kJ/mol) |
| --- | --- | --- |
| 1 | H14-N1-C2-O3 3°; N1-C2-C4-N5 65°; C2-C4-N5-C6 -82°; C4-N5-C6-O7 2°; N5-C6-C8-C9 12°; hydrogen bond N1-H···O7 2.01 Å | 0.0 |
| 2 | H14-N1-C2-O3 -178°; N1-C2-C4-N5 179°; C2-C4-N5-C6 179°; C4-N5-C6-O7 2°; N5-C6-C8-C9 14° | 6.3 |
| 3 | H14-N1-C2-O3 -179°; N1-C2-C4-N5 -179°; C2-C4-N5-C6 173°; C4-N5-C6-O7 2°; N5-C6-C8-C9 -15° | 6.3 |
| 4 | H14-N1-C2-O3 6°; N1-C2-C4-N5 68°; C2-C4-N5-C6 -82°; C4-N5-C6-O7 -3°; N5-C6-C8-C9 -94°; hydrogen bond N1-H···O7 2.05 Å | 8.1 |

### COCN(CC#N)C(=O)O

| conformer | shape | ΔE (kJ/mol) |
| --- | --- | --- |
| 1 | C1-O2-C3-N4 72°; O2-C3-N4-C5 58°; C3-N4-C5-C6 -90°; C3-N4-C8-O9 -8°; N4-C8-O10-H18 179° | 0.0 |
| 2 | C1-O2-C3-N4 -72°; O2-C3-N4-C5 -69°; C3-N4-C5-C6 -83°; C3-N4-C8-O9 -4°; N4-C8-O10-H18 -180° | 0.7 |
| 3 | C1-O2-C3-N4 175°; O2-C3-N4-C5 -69°; C3-N4-C5-C6 -66°; C3-N4-C8-O9 -168°; N4-C8-O10-H18 179° | 4.9 |
| 4 | C1-O2-C3-N4 177°; O2-C3-N4-C5 -67°; C3-N4-C5-C6 -78°; C3-N4-C8-O9 2°; N4-C8-O10-H18 -179° | 8.1 |
| 5 | C1-O2-C3-N4 69°; O2-C3-N4-C5 -136°; C3-N4-C5-C6 63°; C3-N4-C8-O9 161°; N4-C8-O10-H18 -14°; hydrogen bond O10-H···O2 1.84 Å | 14.5 |

18
COCN(CC#N)C(=O)O conformer 1, 0.0 kJ/mol
C 1.10 0.19 -1.85
O 0.73 1.32 -1.06
C -0.57 1.22 -0.56
N -0.70 0.23 0.49
C 0.14 0.40 1.66
C 1.44 -0.28 1.54
N 2.45 -0.83 1.44
C -1.32 -0.96 0.22
O -1.91 -1.23 -0.79
O -1.20 -1.81 1.26
H 0.40 0.06 -2.68
H 1.13 -0.72 -1.26
H 2.10 0.40 -2.23
H -0.80 2.20 -0.15
H -1.29 0.95 -1.34
H 0.32 1.46 1.79
H -0.36 0.01 2.54
H -1.66 -2.61 1.00

18
COCN(CC#N)C(=O)O conformer 2, 0.7 kJ/mol
C 1.43 -1.24 -1.58
O 0.75 -0.01 -1.80
C 0.70 0.79 -0.66
N -0.20 0.26 0.35
C -1.61 0.30 0.05
C -2.20 1.61 0.35
N -2.65 2.65 0.57
C 0.30 -0.20 1.53
O 1.47 -0.28 1.81
O -0.69 -0.58 2.37
H 0.92 -1.85 -0.83
H 2.45 -1.06 -1.25
H 1.44 -1.77 -2.53
H 1.68 0.88 -0.19
H 0.34 1.76 -0.98
H -1.74 0.09 -1.01
H -2.14 -0.47 0.62
H -0.24 -0.88 3.17

18
COCN(CC#N)C(=O)O conformer 3, 4.9 kJ/mol
C -1.29 -2.13 -1.02
O -1.10 -0.89 -0.37
C 0.27 -0.67 -0.10
N 0.42 0.65 0.45
C 0.18 1.77 -0.44
C 1.19 1.81 -1.50
N 1.98 1.81 -2.35
C 0.36 0.90 1.79
O 0.28 2.01 2.28
O 0.43 -0.22 2.53
H -0.94 -2.96 -0.40
H -0.76 -2.16 -1.98
H -2.35 -2.24 -1.19
H 0.65 -1.40 0.61
H 0.85 -0.72 -1.02
H -0.81 1.69 -0.90
H 0.22 2.68 0.15
H 0.41 0.08 3.44

18
COCN(CC#N)C(=O)O conformer 4, 8.1 kJ/mol
C 0.04 -2.71 0.87
O 0.20 -1.60 0.00
C -0.44 -0.46 0.53
N -0.18 0.64 -0.35
C 1.19 1.11 -0.43
C 1.54 1.94 0.73
N 1.81 2.58 1.65
C -1.19 1.13 -1.13
O -2.33 0.74 -1.12
O -0.76 2.15 -1.91
H -1.02 -2.96 1.00
H 0.48 -2.51 1.85
H 0.55 -3.55 0.41
H -1.52 -0.60 0.59
H -0.03 -0.24 1.52
H 1.85 0.24 -0.46
H 1.33 1.68 -1.34
H -1.54 2.43 -2.40